## Reaction energies, calculated (isolated molecules, 298.15 K, from a machine-learned potential, ±0.6 kcal/mol)

reaction: type | ΔH (kcal/mol)
C1COC2SCNC2C1 + ClCl -> ClC1COC2SCNC2C1 + Cl: chlorination of a saturated carbon | -33.7
C1COC2SCNC2C1 + OO -> O=S1CNC2CCCOC21 + O: oxidation of the sulfur atom with hydrogen peroxide | -51.5
C1COC2SCNC2C1 + ClCl -> ClC1NC2CCCOC2S1 + Cl: chlorination of a saturated carbon | -29.9
CC(=O)N1CCC(C)C1 + ClCl -> CC(=O)N1CCC(CCl)C1 + Cl: chlorination of a saturated carbon | -28.2
CC(=O)N1CCC(C)C1 + ClCl -> CC(=O)N1CC(C)C(Cl)C1 + Cl: chlorination of a saturated carbon | -30.3
CC(=O)N1CCC(C)C1 + C -> CC + CC1CCN(C=O)C1: exchange of groups with methane | 8.5
CN(C)CNCC#N + ClCl -> CN(C)C(Cl)NCC#N + Cl: chlorination of a saturated carbon | -36.8
CN(C)CNCC#N + ClCl -> CN(C)CNC(Cl)C#N + Cl: chlorination of a saturated carbon | -30.0
CN(C)CNCC#N + O -> CN(C)CNCC(N)=O: addition of water to the C≡N bond | -20.4
CN(C)CNCC#N + C -> CC#N + CNCN(C)C: exchange of groups with methane | 1.4
CN(C)c1cc(O)on1 + ClCl -> CN(CCl)c1cc(O)on1 + Cl: chlorination of a saturated carbon | -32.3
CN(C)c1cc(O)on1 + ClCl -> CN(C)c1noc(O)c1Cl + Cl: chlorination of the aromatic ring | -23.2
CN(C)c1cc(O)on1 + O[N+](=O)[O-] -> CN(C)c1noc(O)c1[N+](=O)[O-] + O: nitration of the aromatic ring with nitric acid | -29.6
CCC1C=N1 + C -> CC + CC1C=N1: exchange of groups with methane | 2.7
CCC1C=N1 + ClCl -> CCC1(Cl)C=N1 + Cl: chlorination of a saturated carbon | -32.3
CCC1C=N1 + [H][H] -> CCC1CN1: hydrogenation of the C=N bond | -35.3
CCC1C=N1 + ClCl -> ClCCC1C=N1 + Cl: chlorination of a saturated carbon | -29.4
N#CCNC[N+](=O)[O-] + O -> NC(=O)CNC[N+](=O)[O-]: addition of water to the C≡N bond | -21.1
N#CCNC[N+](=O)[O-] + 3 [H][H] -> N#CCNCN + 2 O: reduction of the nitro group with hydrogen | -105.1
N#CCNC[N+](=O)[O-] + ClCl -> N#CC(Cl)NC[N+](=O)[O-] + Cl: chlorination of a saturated carbon | -25.3
N#CCNC[N+](=O)[O-] + C -> C#N + CCNC[N+](=O)[O-]: exchange of groups with methane | 4.6
CC(=[N+]=[N-])C1CCC1 + C -> CC1CCC1 + CC=[N+]=[N-]: exchange of groups with methane | 4.9
CC(=[N+]=[N-])C1CCC1 + [H][H] -> CCCCC(C)=[N+]=[N-]: opening of the four-membered ring with hydrogen | -33.8
CC(=[N+]=[N-])C1CCC1 + ClCl -> [N-]=[N+]=C(CCl)C1CCC1 + Cl: chlorination of a saturated carbon | -29.5
CC(=[N+]=[N-])C1CCC1 + O -> CC(O)C1CCC1 + N#N: exchange of diazo nitrogen for water | -60.0
CSCSCC(C)(C)C + OO -> CSCS(=O)CC(C)(C)C + O: oxidation of the sulfur atom with hydrogen peroxide | -50.8
CSCSCC(C)(C)C + C -> CC(C)C + CCSCSC: exchange of groups with methane | 5.1
CSCSCC(C)(C)C + ClCl -> CSC(Cl)SCC(C)(C)C + Cl: chlorination of a saturated carbon | -26.7
CSCSCC(C)(C)C + ClCl -> CSCSC(Cl)C(C)(C)C + Cl: chlorination of a saturated carbon | -29.9
O=C(O)CCC1CC1 + CO -> COC(=O)CCC1CC1 + O: esterification with methanol | -4.8
O=C(O)CCC1CC1 + ClCl -> O=C(O)CC(Cl)C1CC1 + Cl: chlorination of a saturated carbon | -30.4
O=C(O)CCC1CC1 + [H][H] -> CC(C)CCC(=O)O: opening of the three-membered ring with hydrogen | -37.1
O=C(O)CCC1CC1 + CN -> CNC(=O)CCC1CC1 + O: condensation of the acid with methylamine | -6.4
CC(C)(C#N)CC(N)=O + O -> CC(C)(CC(N)=O)C(N)=O: addition of water to the C≡N bond | -18.9
CC(C)(C#N)CC(N)=O + O -> CC(C)(C#N)CC(=O)O + N: hydrolysis of the C(=O)-N bond | 2.4
CC(C)(C#N)CC(N)=O + C -> C#N + CC(C)(C)CC(N)=O: exchange of groups with methane | 9.8
CC(C)(C#N)CC(N)=O + ClCl -> CC(C)(C#N)C(Cl)C(N)=O + Cl: chlorination of a saturated carbon | -26.8
C=CC1CCN(S)CC1 + Cl -> SN1CCC(CCCl)CC1: addition of hydrogen chloride to the C=C bond | -14.9
C=CC1CCN(S)CC1 + Cl -> CC(Cl)C1CCN(S)CC1: addition of hydrogen chloride to the C=C bond | -17.0
C=CC1CCN(S)CC1 + O -> OCCC1CCN(S)CC1: addition of water to the C=C bond | -7.4
C=CC1CCN(S)CC1 + [H][H] -> CCC1CCN(S)CC1: hydrogenation of the C=C bond | -29.9
CCC1CC1CO + [H][H] -> CCCCCCO: opening of the three-membered ring with hydrogen | -33.1
CCC1CC1CO -> C=C1CC1CC + O: loss of water | 19.2
CCC1CC1CO -> CCC1CC1C=O + [H][H]: loss of hydrogen from the alcohol | 14.7
CCC1CC1CO + C -> CCC1CC1C + CO: exchange of groups with methane | 6.6